## Conformers (computed, gas phase, atoms numbered as in the SMILES, hydrogens last, machine-learned potential, ±0.004 eV)

### NS(=O)(=O)[C@]12CCC[C@@H]1C[C@@H]2B(O)O

| conformer | shape | energy above the lowest (eV) |
| --- | --- | --- |
| 1 | H15-N1-S2-O3 126°; N1-S2-C5-C6 172°; C10-C11-B12-O13 49°; C11-B12-O13-H27 177°; C11-B12-O14-H28 5°; hydrogen bond O14-H···O3 1.86 Å | 0.000 |
| 2 | H15-N1-S2-O3 125°; N1-S2-C5-C6 39°; C10-C11-B12-O13 138°; C11-B12-O13-H27 -180°; C11-B12-O14-H28 -14°; hydrogen bond O14-H···O3 2.02 Å | 0.064 |
| 3 | H15-N1-S2-O3 105°; N1-S2-C5-C6 152°; C10-C11-B12-O13 158°; C11-B12-O13-H27 9°; C11-B12-O14-H28 -180°; hydrogen bond N1-H···O14 2.14 Å | 0.069 |
| 4 | H15-N1-S2-O3 124°; N1-S2-C5-C6 42°; C10-C11-B12-O13 -137°; C11-B12-O13-H27 15°; C11-B12-O14-H28 -5°; hydrogen bond O13-H···O4 1.91 Å | 0.158 |
| 5 | H15-N1-S2-O3 -23°; N1-S2-C5-C6 151°; C10-C11-B12-O13 -18°; C11-B12-O13-H27 -180°; C11-B12-O14-H28 174°; hydrogen bond N1-H···O13 2.16 Å | 0.176 |

### CC(=O)[C@H](N)[C@]1(N(C)C(=O)c2ccon2)CCCCN1

| conformer | shape | energy above the lowest (eV) |
| --- | --- | --- |
| 1 | C1-C2-C4-N5 21°; C2-C4-N5-H25 -99°; C2-C4-C6-N7 -180°; C4-C6-N7-C8 81°; C6-N7-C9-O10 13°; hydrogen bond N5-H···O10 2.17 Å; hydrogen bond N20-H···O3 2.09 Å | 0.000 |
| 2 | C1-C2-C4-N5 -101°; C2-C4-N5-H25 -74°; C2-C4-C6-N7 42°; C4-C6-N7-C8 -93°; C6-N7-C9-O10 -7°; hydrogen bond N5-H···O10 2.20 Å; hydrogen bond N20-H···O10 1.99 Å | 0.045 |
| 3 | C1-C2-C4-N5 19°; C2-C4-N5-H25 -175°; C2-C4-C6-N7 58°; C4-C6-N7-C8 -89°; C6-N7-C9-O10 -142°; C4 on C6 axial; N7 on C6 equatorial; hydrogen bond N20-H···N15 2.29 Å | 0.070 |
| 4 | C1-C2-C4-N5 -112°; C2-C4-N5-H25 -65°; C2-C4-C6-N7 -53°; C4-C6-N7-C8 129°; C6-N7-C9-O10 -3°; hydrogen bond N20-H···O3 2.10 Å | 0.100 |
| 5 | C1-C2-C4-N5 14°; C2-C4-N5-H25 -87°; C2-C4-C6-N7 33°; C4-C6-N7-C8 -108°; C6-N7-C9-O10 -18°; hydrogen bond N5-H···O10 2.01 Å | 0.147 |

### CC(=O)[C@H](N)[C@@]1(N(C)C(=O)c2ccon2)CCCCN1

| conformer | shape | energy above the lowest (eV) |
| --- | --- | --- |
| 1 | C1-C2-C4-N5 -13°; C2-C4-N5-H25 -78°; C2-C4-C6-N7 41°; C4-C6-N7-C8 -154°; C6-N7-C9-O10 4°; C4 on C6 axial; N7 on C6 equatorial; hydrogen bond N5-H···O10 2.00 Å; hydrogen bond N20-H···O3 2.19 Å | 0.000 |
| 2 | C1-C2-C4-N5 30°; C2-C4-N5-H25 -48°; C2-C4-C6-N7 71°; C4-C6-N7-C8 91°; C6-N7-C9-O10 17°; C4 on C6 equatorial; N7 on C6 axial; hydrogen bond N20-H···O10 2.13 Å | 0.038 |
| 3 | C1-C2-C4-N5 -148°; C2-C4-N5-H25 -12°; C2-C4-C6-N7 -162°; C4-C6-N7-C8 -108°; C6-N7-C9-O10 -8°; hydrogen bond N5-H···O3 2.22 Å; hydrogen bond N20-H···N5 2.15 Å | 0.130 |
| 4 | C1-C2-C4-N5 23°; C2-C4-N5-H25 168°; C2-C4-C6-N7 171°; C4-C6-N7-C8 -104°; C6-N7-C9-O10 -9°; C4 on C6 equatorial; N7 on C6 axial | 0.153 |
| 5 | C1-C2-C4-N5 9°; C2-C4-N5-H25 157°; C2-C4-C6-N7 40°; C4-C6-N7-C8 -107°; C6-N7-C9-O10 0°; hydrogen bond N5-H···O10 2.01 Å; hydrogen bond N20-H···O3 2.25 Å | 0.256 |

### NCC(=O)SCCC(=O)O

| conformer | shape | energy above the lowest (eV) |
| --- | --- | --- |
| 1 | H11-N1-C2-C3 57°; N1-C2-C3-O4 -1°; C2-C3-S5-C6 -180°; C3-S5-C6-C7 -79°; S5-C6-C7-C8 -68° | 0.000 |
| 2 | H11-N1-C2-C3 -63°; N1-C2-C3-O4 -11°; C2-C3-S5-C6 177°; C3-S5-C6-C7 -77°; S5-C6-C7-C8 -177° | 0.015 |
| 3 | H11-N1-C2-C3 -58°; N1-C2-C3-O4 4°; C2-C3-S5-C6 -177°; C3-S5-C6-C7 76°; S5-C6-C7-C8 57° | 0.041 |
| 4 | H11-N1-C2-C3 42°; N1-C2-C3-O4 -30°; C2-C3-S5-C6 174°; C3-S5-C6-C7 81°; S5-C6-C7-C8 67° | 0.046 |
| 5 | H11-N1-C2-C3 -58°; N1-C2-C3-O4 -1°; C2-C3-S5-C6 179°; C3-S5-C6-C7 -79°; S5-C6-C7-C8 -179° | 0.076 |

### CN(/C=C/Cl)CC(=O)O

| conformer | shape | energy above the lowest (eV) |
| --- | --- | --- |
| 1 | C1-N2-C3-C4 -7°; C1-N2-C6-C7 -69°; N2-C6-C7-O8 2°; C6-C7-O9-H17 -180° | 0.000 |
| 2 | C1-N2-C3-C4 153°; C1-N2-C6-C7 -75°; N2-C6-C7-O8 17°; C6-C7-O9-H17 -177° | 0.016 |
| 3 | C1-N2-C3-C4 154°; C1-N2-C6-C7 -84°; N2-C6-C7-O8 -146°; C6-C7-O9-H17 -180° | 0.040 |
| 4 | C1-N2-C3-C4 -7°; C1-N2-C6-C7 78°; N2-C6-C7-O8 -159°; C6-C7-O9-H17 -4° | 0.061 |

### CN(/C=C\Cl)CC(=O)O

| conformer | shape | energy above the lowest (eV) |
| --- | --- | --- |
| 1 | C1-N2-C3-C4 -158°; C1-N2-C6-C7 76°; N2-C6-C7-O8 -6°; C6-C7-O9-H17 -180° | 0.000 |
| 2 | C1-N2-C3-C4 -156°; C1-N2-C6-C7 78°; N2-C6-C7-O8 178°; C6-C7-O9-H17 179° | 0.055 |
| 3 | C1-N2-C3-C4 -21°; C1-N2-C6-C7 -70°; N2-C6-C7-O8 -4°; C6-C7-O9-H17 180° | 0.060 |
| 4 | C1-N2-C3-C4 165°; C1-N2-C6-C7 -85°; N2-C6-C7-O8 161°; C6-C7-O9-H17 1° | 0.062 |